## Tautomers, computed (gas phase, 298.15 K, ±0.3 kcal/mol)

tautomer A: tautomer B | ΔH (A to B) (kcal/mol) | ΔG (A to B) (kcal/mol)
O=C(F)CCCO: OCCC=C(O)F | 20.5 | 21.4